## Bond dissociation enthalpies, computed (gas phase, 298.15 K, ±2 kJ/mol)

### Sc1nc(Br)co1

bond: radicals formed, bond dissociation enthalpy (kJ/mol)
S-H: [S]c1nc(Br)co1 + [H], 334.3
C-Br: Sc1n[c]co1 + [Br], 356.6
C-S: [SH] + Brc1co[c]n1, 394.7
C-H: Sc1nc(Br)[c]o1 + [H], 517.0

### Sc1nc(Cc2ccccc2)co1

S-H: [S]c1nc(Cc2ccccc2)co1 + [H], 331.6
C-H: Sc1nc([CH]c2ccccc2)co1 + [H], 338.4
C-C: [CH2]c1coc(S)n1 + [c]1ccccc1, 380.7
C-S: [SH] + [c]1nc(Cc2ccccc2)co1, 387.4
C-C: Sc1n[c]co1 + [CH2]c1ccccc1, 412.7
C-H: Sc1nc(Cc2cc[c]cc2)co1 + [H], 468.8
C-H: Sc1nc(Cc2[c]cccc2)co1 + [H], 469.9
C-H: Sc1nc(Cc2c[c]ccc2)co1 + [H], 470.6
C-H: Sc1nc(Cc2ccccc2)[c]o1 + [H], 510.3

### c1ccc(-c2coc(-c3ccccc3)n2)cc1

C-H: [c]1ccccc1-c1coc(-c2ccccc2)n1 + [H], 469.7
C-H: [c]1cccc(-c2coc(-c3ccccc3)n2)c1 + [H], 471.3
C-H: [c]1cccc(-c2nc(-c3ccccc3)co2)c1 + [H], 472.3
C-H: [c]1ccc(-c2nc(-c3ccccc3)co2)cc1 + [H], 472.5
C-H: [c]1ccc(-c2coc(-c3ccccc3)n2)cc1 + [H], 472.6
C-H: [c]1ccccc1-c1nc(-c2ccccc2)co1 + [H], 475.9
C-H: [c]1oc(-c2ccccc2)nc1-c1ccccc1 + [H], 505.7
C-C: [c]1ccccc1 + [c]1coc(-c2ccccc2)n1, 527.2
C-C: [c]1nc(-c2ccccc2)co1 + [c]1ccccc1, 536.3

### c1ccc(-c2cocn2)cc1

C-H: [c]1cccc(-c2cocn2)c1 + [H], 471.5
C-H: [c]1ccc(-c2cocn2)cc1 + [H], 472.7
C-H: [c]1ccccc1-c1cocn1 + [H], 478.5
C-H: [c]1nc(-c2ccccc2)co1 + [H], 497.7
C-H: [c]1ocnc1-c1ccccc1 + [H], 506.5
C-C: [c]1ccccc1 + [c]1cocn1, 526.8

### c1ccc(-c2nc(C3CC3)co2)cc1

C-H: c1ccc(-c2nc([C]3CC3)co2)cc1 + [H], 422.7
C-H: [CH]1CC1c1coc(-c2ccccc2)n1 + [H], 455.7
C-H: [c]1cccc(-c2nc(C3CC3)co2)c1 + [H], 472.3
C-H: [c]1ccc(-c2nc(C3CC3)co2)cc1 + [H], 472.4
C-H: [c]1ccccc1-c1nc(C2CC2)co1 + [H], 476.0
C-C: [c]1coc(-c2ccccc2)n1 + [CH]1CC1, 507.5
C-H: [c]1oc(-c2ccccc2)nc1C1CC1 + [H], 508.6
C-C: [c]1ccccc1 + [c]1nc(C2CC2)co1, 534.4

### c1ccc(-c2ncco2)cc1

C-H: [c]1cccc(-c2ncco2)c1 + [H], 472.5
C-H: [c]1ccc(-c2ncco2)cc1 + [H], 472.6
C-H: [c]1ccccc1-c1ncco1 + [H], 479.9
C-H: [c]1coc(-c2ccccc2)n1 + [H], 497.4
C-H: [c]1cnc(-c2ccccc2)o1 + [H], 507.8
C-C: [c]1ccccc1 + [c]1ncco1, 535.5

### c1ccc(Cc2coc(-c3ccccc3)n2)cc1

C-H: [CH](c1ccccc1)c1coc(-c2ccccc2)n1 + [H], 346.3
C-C: [c]1ccccc1 + [CH2]c1coc(-c2ccccc2)n1, 385.9
C-C: [CH2]c1ccccc1 + [c]1coc(-c2ccccc2)n1, 415.2
C-H: [c]1cccc(Cc2coc(-c3ccccc3)n2)c1 + [H], 471.0
C-H: [c]1ccccc1Cc1coc(-c2ccccc2)n1 + [H], 471.9
C-H: [c]1cccc(-c2nc(Cc3ccccc3)co2)c1 + [H], 472.1
C-H: [c]1ccc(Cc2coc(-c3ccccc3)n2)cc1 + [H], 472.3
C-H: [c]1ccc(-c2nc(Cc3ccccc3)co2)cc1 + [H], 472.3
C-H: [c]1ccccc1-c1nc(Cc2ccccc2)co1 + [H], 479.5
C-H: [c]1oc(-c2ccccc2)nc1Cc1ccccc1 + [H], 509.8
C-C: [c]1nc(Cc2ccccc2)co1 + [c]1ccccc1, 534.1

### c1ccc(Cc2nc(-c3ccccc3)co2)cc1

C-H: [CH](c1ccccc1)c1nc(-c2ccccc2)co1 + [H], 333.5
C-C: [c]1ccccc1 + [CH2]c1nc(-c2ccccc2)co1, 378.0
C-C: [CH2]c1ccccc1 + [c]1nc(-c2ccccc2)co1, 419.9
C-H: [c]1ccccc1-c1coc(Cc2ccccc2)n1 + [H], 469.7
C-H: [c]1cccc(-c2coc(Cc3ccccc3)n2)c1 + [H], 471.2
C-H: [c]1cccc(Cc2nc(-c3ccccc3)co2)c1 + [H], 471.2
C-H: [c]1ccccc1Cc1nc(-c2ccccc2)co1 + [H], 471.8
C-H: [c]1ccc(Cc2nc(-c3ccccc3)co2)cc1 + [H], 472.4
C-H: [c]1ccc(-c2coc(Cc3ccccc3)n2)cc1 + [H], 472.6
C-H: [c]1oc(Cc2ccccc2)nc1-c1ccccc1 + [H], 505.0
C-C: [c]1coc(Cc2ccccc2)n1 + [c]1ccccc1, 527.5